Enthalpies of homolysis (computed, gas phase, 298.15 K, some bonds left out, from a machine-learned potential, ±0.4 kcal/mol):

**C=Cc1cn[nH]n1**

bond	radicals formed	enthalpy of homolysis (kcal/mol)
C-C	vinyl radical ([CH]=C) + [c]1cn[nH]n1	124.0
C-H	[CH]=Cc1cn[nH]n1 + hydrogen atom ([H])	111.5
C-H	C=Cc1[c]n[nH]n1 + hydrogen atom ([H])	119.5
N-H	C=CC1=N[N]N=C1 + hydrogen atom ([H])	103.0

**C=COCC=CO**

bond	radicals formed	enthalpy of homolysis (kcal/mol)
C-O	vinyl radical ([CH]=C) + [O]CC=CO	98.8
C-O	C=C[O] + [CH2]C=CO	50.9
C-C	[CH2]OC=C + [CH]=CO	102.1
C-O	[CH]=CCOC=C + hydroxyl radical ([OH])	111.6
C-H	[CH]=COCC=CO + hydrogen atom ([H])	113.0
C-H	C=[C]OCC=CO + hydrogen atom ([H])	110.7
C-H	C=CO[CH]C=CO + hydrogen atom ([H])	82.2
C-H	C=COC[C]=CO + hydrogen atom ([H])	113.7
C-H	C=COCC=[C]O + hydrogen atom ([H])	111.4
O-H	C=COCC=C[O] + hydrogen atom ([H])	84.8

**N#CC(N)C(=O)NCS**

bond	radicals formed	enthalpy of homolysis (kcal/mol)
C-C	[C]#N + N[CH]C(=O)NCS	101.9
C-N	N#C[CH]C(=O)NCS + amino radical ([NH2])	75.4
C-C	N#C[CH]N + O=[C]NCS	70.8
C-N	N#CC(N)[C]=O + [NH]CS	100.1
C-N	N#CC(N)C([NH])=O + [CH2]S	93.0
C-S	[CH2]NC(=O)C(N)C#N + sulfanyl radical ([SH])	68.7
C-H	N#C[C](N)C(=O)NCS + hydrogen atom ([H])	73.4
N-H	N#CC([NH])C(=O)NCS + hydrogen atom ([H])	102.8
N-H	N#CC(N)C(=O)[N]CS + hydrogen atom ([H])	109.4
C-H	N#CC(N)C(=O)N[CH]S + hydrogen atom ([H])	92.2
S-H	N#CC(N)C(=O)NC[S] + hydrogen atom ([H])	88.5